Isomers, calculated (isolated molecules, 298.15 K)

C10H20N2O2S (±1 kJ/mol):

isomer: relative enthalpy (kJ/mol)
CS(=O)(=O)[C@@]12CCNCC[C@H]1CCCN2: 7
CS(=O)(=O)[C@@]12CCNCC[C@@H]1CCCN2: 0

C6H7NO3S (±0.9 kJ/mol):

C=C/C=C(/SC)C(=O)[N+](=O)[O-]: 9
C=C/C=C(\SC)C(=O)[N+](=O)[O-]: 0

C15H10N2O2S (±4 kJ/mol):

C#Cc1ncc2c(C=O)cccc2c1O/C=N/[C@@H]1CS1: 305
C=C(OC(=O)c1ncsn1)c1ccc2ccccc2c1: 32
O=C(O)c1ccc2cccnc2c1/C=N/c1cccs1: 0